Conformers, computed (gas phase, atoms numbered as in the SMILES, hydrogens last, from a machine-learned potential, ±0.004 eV)

CS(=O)(=O)[C@H]1N[C@H]2CCOC[C@@H]2N1

{"conformer": "1", "shape": "C1-S2-C5-N6 -46°; N6 on C7 equatorial; N13 on C12 equatorial", "energy_above_the_lowest_ev": 0.000}
{"conformer": "2", "shape": "C1-S2-C5-N6 55°; N6 on C7 equatorial; N13 on C12 equatorial", "energy_above_the_lowest_ev": 0.029}
{"conformer": "3", "shape": "C1-S2-C5-N6 80°; N6 on C7 equatorial; N13 on C12 equatorial; hydrogen bond N6-H···O4 2.22 Å", "energy_above_the_lowest_ev": 0.037}
{"conformer": "4", "shape": "C1-S2-C5-N6 -64°; N6 on C7 equatorial; N13 on C12 equatorial", "energy_above_the_lowest_ev": 0.067}
{"conformer": "5", "shape": "C1-S2-C5-N6 -174°; N6 on C7 equatorial; N13 on C12 equatorial", "energy_above_the_lowest_ev": 0.092}

CS(=O)(=O)[C@H]1N[C@H]2CN[C@H](C(F)F)N[C@]2(Cl)[C@H]1Oc1nn[nH]n1

{"conformer": "1", "shape": "C1-S2-C5-N6 -68°; N9-C10-C11-F12 -177°; C15-C17-O18-C19 -73°; C17-O18-C19-N20 10°; N6 on C7 equatorial; C11 on C10 equatorial; Cl16 on C15 axial; C17 on C15 equatorial; hydrogen bond N14-H···N20 2.16 Å", "energy_above_the_lowest_ev": 0.000}
{"conformer": "2", "shape": "C1-S2-C5-N6 -70°; N9-C10-C11-F12 -176°; C15-C17-O18-C19 -151°; C17-O18-C19-N20 8°; N6 on C7 equatorial; C11 on C10 equatorial; Cl16 on C15 axial; C17 on C15 equatorial", "energy_above_the_lowest_ev": 0.023}
{"conformer": "3", "shape": "C1-S2-C5-N6 70°; N9-C10-C11-F12 -58°; C15-C17-O18-C19 -155°; C17-O18-C19-N20 177°; N6 on C7 equatorial; C11 on C10 equatorial; Cl16 on C15 axial; C17 on C15 equatorial", "energy_above_the_lowest_ev": 0.035}
{"conformer": "4", "shape": "C1-S2-C5-N6 71°; N9-C10-C11-F12 67°; C15-C17-O18-C19 -157°; C17-O18-C19-N20 1°; N6 on C7 equatorial; C11 on C10 equatorial; Cl16 on C15 axial; C17 on C15 equatorial", "energy_above_the_lowest_ev": 0.041}
{"conformer": "5", "shape": "C1-S2-C5-N6 -175°; N9-C10-C11-F12 -177°; C15-C17-O18-C19 -71°; C17-O18-C19-N20 11°; N6 on C7 equatorial; C11 on C10 equatorial; Cl16 on C15 axial; C17 on C15 equatorial; hydrogen bond N14-H···N20 2.16 Å", "energy_above_the_lowest_ev": 0.048}